Computed conformers (isolated molecules, atoms numbered as in the SMILES, hydrogens last, machine-learned potential, ±0.004 eV)

**C#C[C@H]1CCC=C[C@H]1C(C)C**

| conformer | shape | relative energy (eV) |
| --- | --- | --- |
| 1 | C7-C8-C9-C10 174° | 0.000 |
| 2 | C7-C8-C9-C10 -58° | 0.064 |
| 3 | C7-C8-C9-C10 41° | 0.090 |
| 4 | C7-C8-C9-C10 -61° | 0.164 |

**C#C[C@H]1CCC=C[C@@H]1C(C)C**

| conformer | shape | relative energy (eV) |
| --- | --- | --- |
| 1 | C7-C8-C9-C10 -54° | 0.000 |
| 2 | C7-C8-C9-C10 43° | 0.057 |
| 3 | C7-C8-C9-C10 170° | 0.065 |
| 4 | C7-C8-C9-C10 60° | 0.091 |
| 5 | C7-C8-C9-C10 62° | 0.106 |

**CC(C)(C)[C@H]1CO[C@H](C=O)C1**

| conformer | shape | relative energy (eV) |
| --- | --- | --- |
| 1 | C1-C2-C5-C6 -62°; O7-C8-C9-O10 -155° | 0.000 |
| 2 | C1-C2-C5-C6 -55°; O7-C8-C9-O10 -151° | 0.015 |
| 3 | C1-C2-C5-C6 177°; O7-C8-C9-O10 -13° | 0.048 |

**O=C(CB(O)O)OCc1ccccc1**

| conformer | shape | relative energy (eV) |
| --- | --- | --- |
| 1 | O1-C2-C3-B4 -36°; C2-C3-B4-O5 -160°; C3-B4-O5-H17 -177°; C3-B4-O6-H18 -2°; O1-C2-O7-C8 -3°; hydrogen bond O6-H···O1 1.93 Å | 0.000 |
| 2 | O1-C2-C3-B4 114°; C2-C3-B4-O5 -151°; C3-B4-O5-H17 -178°; C3-B4-O6-H18 -1°; O1-C2-O7-C8 -4° | 0.066 |
| 3 | O1-C2-C3-B4 64°; C2-C3-B4-O5 -42°; C3-B4-O5-H17 5°; C3-B4-O6-H18 -11°; O1-C2-O7-C8 -174°; hydrogen bond O5-H···O1 2.08 Å | 0.382 |

**NCC[C@H](O)CCl**

| conformer | shape | relative energy (eV) |
| --- | --- | --- |
| 1 | H8-N1-C2-C3 73°; N1-C2-C3-C4 65°; C2-C3-C4-O5 -65°; C3-C4-O5-H15 39°; C3-C4-C6-Cl7 -68°; hydrogen bond O5-H···N1 1.93 Å | 0.000 |
| 2 | H8-N1-C2-C3 171°; N1-C2-C3-C4 -59°; C2-C3-C4-O5 68°; C3-C4-O5-H15 -45°; C3-C4-C6-Cl7 -58°; hydrogen bond O5-H···N1 1.97 Å | 0.021 |
| 3 | H8-N1-C2-C3 72°; N1-C2-C3-C4 63°; C2-C3-C4-O5 -67°; C3-C4-O5-H15 44°; C3-C4-C6-Cl7 -172°; hydrogen bond O5-H···N1 1.95 Å | 0.087 |
| 4 | H8-N1-C2-C3 -62°; N1-C2-C3-C4 -178°; C2-C3-C4-O5 -62°; C3-C4-O5-H15 -177°; C3-C4-C6-Cl7 -180° | 0.134 |
| 5 | H8-N1-C2-C3 61°; N1-C2-C3-C4 52°; C2-C3-C4-O5 177°; C3-C4-O5-H15 -178°; C3-C4-C6-Cl7 177° | 0.136 |

**C=C/N=C/C=C/NC(C)=O**

| conformer | shape | relative energy (eV) |
| --- | --- | --- |
| 1 | C1-C2-N3-C4 180°; N3-C4-C5-C6 180°; C5-C6-N7-C8 -180°; C6-N7-C8-C9 178° | 0.000 |
| 2 | C1-C2-N3-C4 -180°; N3-C4-C5-C6 -180°; C5-C6-N7-C8 -180°; C6-N7-C8-C9 -178° | 0.001 |
| 3 | C1-C2-N3-C4 180°; N3-C4-C5-C6 -180°; C5-C6-N7-C8 180°; C6-N7-C8-C9 0° | 0.066 |
| 4 | C1-C2-N3-C4 180°; N3-C4-C5-C6 0°; C5-C6-N7-C8 180°; C6-N7-C8-C9 0° | 0.119 |
| 5 | C1-C2-N3-C4 -179°; N3-C4-C5-C6 -179°; C5-C6-N7-C8 1°; C6-N7-C8-C9 178° | 0.121 |